**Computed reaction thermochemistry (isolated molecules, 298.15 K, machine-learned potential, ±3 kJ/mol)**

reaction,type,ΔH (kJ/mol),ΔG (kJ/mol)
CSc1cc(C(N)=O)[nH]n1 + ClCl = CSc1n[nH]c(C(N)=O)c1Cl + Cl,chlorination of the aromatic ring,-114.5,-110.1
CSc1cc(C(N)=O)[nH]n1 + O[N+](=O)[O-] = CSc1n[nH]c(C(N)=O)c1[N+](=O)[O-] + O,nitration of the aromatic ring with nitric acid,-123.7,-110.7
CSc1cc(C(N)=O)[nH]n1 + O = CSc1cc(C(=O)O)[nH]n1 + N,hydrolysis of the C(=O)-N bond,8.4,11.6
CSc1cc(C(N)=O)[nH]n1 + ClCl = NC(=O)c1cc(SCCl)n[nH]1 + Cl,chlorination of a saturated carbon,-108.5,-105.2
CSc1cc(C(N)=O)[nH]n1 + OO = CS(=O)c1cc(C(N)=O)[nH]n1 + O,oxidation of the sulfur atom with hydrogen peroxide,-204.3,-197.7
CSc1cc(C(N)=O)[nH]n1 + C = CSc1cc(C)[nH]n1 + NC=O,exchange of groups with methane,37.7,26.5
CC(C)(C)c1ccc(N)[nH]1 + C = CC(C)C + Cc1ccc(N)[nH]1,exchange of groups with methane,18.1,9.0
CC(C)(C)c1ccc(N)[nH]1 + ClCl = CC(C)(C)c1[nH]c(N)cc1Cl + Cl,chlorination of the aromatic ring,-115.0,-111.5
CC(C)(C)c1ccc(N)[nH]1 + O[N+](=O)[O-] = CC(C)(C)c1cc([N+](=O)[O-])c(N)[nH]1 + O,nitration of the aromatic ring with nitric acid,-155.0,-144.3
CC(C)(C)c1ccc(N)[nH]1 + ClCl = CC(C)(CCl)c1ccc(N)[nH]1 + Cl,chlorination of a saturated carbon,-121.8,-118.4
CC(C)(C)c1ccc(N)[nH]1 + ClCl = CC(C)(C)c1cc(Cl)c(N)[nH]1 + Cl,chlorination of the aromatic ring,-120.8,-118.9
CC(C)(C)c1ccc(N)[nH]1 + O[N+](=O)[O-] = CC(C)(C)c1[nH]c(N)cc1[N+](=O)[O-] + O,nitration of the aromatic ring with nitric acid,-127.5,-117.8
CS(=O)(=O)CCc1cccc(-c2ccccc2)c1 + C = CCS(C)(=O)=O + Cc1cccc(-c2ccccc2)c1,exchange of groups with methane,17.4,-0.6
CS(=O)(=O)CCc1cccc(-c2ccccc2)c1 + ClCl = CS(=O)(=O)CCc1cccc(-c2ccc(Cl)cc2)c1 + Cl,chlorination of the aromatic ring,-122.8,-120.3
CS(=O)(=O)CCc1cccc(-c2ccccc2)c1 + ClCl = CS(=O)(=O)CCc1cccc(-c2ccccc2)c1Cl + Cl,chlorination of the aromatic ring,-115.9,-113.1
CS(=O)(=O)CCc1cccc(-c2ccccc2)c1 + C = CCc1cccc(-c2ccccc2)c1 + CS(C)(=O)=O,exchange of groups with methane,20.5,7.2
CS(=O)(=O)CCc1cccc(-c2ccccc2)c1 + O[N+](=O)[O-] = CS(=O)(=O)CCc1cccc(-c2ccc([N+](=O)[O-])cc2)c1 + O,nitration of the aromatic ring with nitric acid,-127.6,-120.8
CS(=O)(=O)CCc1cccc(-c2ccccc2)c1 + ClCl = CS(=O)(=O)CC(Cl)c1cccc(-c2ccccc2)c1 + Cl,chlorination of a saturated carbon,-118.3,-115.4
CS(=O)(=O)CCc1cccc(-c2ccccc2)c1 + ClCl = CS(=O)(=O)C(Cl)Cc1cccc(-c2ccccc2)c1 + Cl,chlorination of a saturated carbon,-106.1,-104.7
CS(=O)(=O)CCc1cccc(-c2ccccc2)c1 + O[N+](=O)[O-] = CS(=O)(=O)CCc1ccc([N+](=O)[O-])c(-c2ccccc2)c1 + O,nitration of the aromatic ring with nitric acid,-104.5,-99.0